Calculated geometry and vibrations of CC(=O)O[C@@H]1C[C@H]1/C=C\c1ccc(F)cc1, C13H13FO2 (gas phase, Å, at the energy minimum)

29
C13H13FO2
C -0.8530 -3.6430 -1.4870
C 0.1996 -2.6252 -1.1687
O 0.5669 -1.7458 -1.9035
O 0.6840 -2.7998 0.0800
C 1.6595 -1.8568 0.4769
C 1.7886 -1.6828 1.9426
C 1.1797 -0.5768 1.0988
C 1.9375 0.6702 0.8945
C 1.4319 1.8502 0.5087
C 0.0333 2.1119 0.1299
C -0.6051 3.2715 0.5801
C -1.9255 3.5425 0.2454
C -2.5965 2.6435 -0.5640
F -3.8740 2.8993 -0.8963
C -1.9935 1.5007 -1.0548
C -0.6732 1.2400 -0.7046
H -1.8012 -3.2990 -1.0755
H -0.9487 -3.7346 -2.5633
H -0.6156 -4.6009 -1.0343
H 2.5275 -1.8311 -0.1644
H 2.7770 -1.5208 2.3469
H 1.1159 -2.2569 2.5608
H 0.1039 -0.4859 1.1576
H 2.9973 0.6239 1.1206
H 2.1011 2.7023 0.4841
H -0.0640 3.9655 1.2094
H -2.4313 4.4290 0.5975
H -2.5450 0.8405 -1.7078
H -0.1770 0.3685 -1.1096

Frequencies (harmonic, cm-1): 30, 43, 50, 57, 78, 81, 126, 152, 191, 256, 294, 324, 350, 406, 412, 425, 454, 463, 495, 559, 606, 630, 652, 669, 718, 742, 775, 826, 836, 844, 861, 881, 914, 939, 965, 983, 999, 1008, 1034, 1042, 1057, 1072, 1088, 1100, 1112, 1137, 1178, 1179, 1220, 1235, 1263, 1269, 1279, 1314, 1320, 1332, 1401, 1414, 1435, 1460, 1482, 1489, 1498, 1552, 1633, 1655, 1692, 1801, 3064, 3142, 3144, 3149, 3165, 3178, 3180, 3182, 3193, 3196, 3213, 3215, 3246
Zero-point energy: 144.5 kcal/mol
Entropy at 298.15 K (vibrations below 60 cm^-1 counted as 60): 520.8 J/(mol K)
Rotational constants (GHz): 0.784, 0.312, 0.242